Conformers of CC(C)[C@H]1CC[C@H]([P@](C)CC#N)C1, computed (isolated molecules, atoms numbered as in the SMILES, hydrogens last, from a machine-learned potential, ±0.1 kcal/mol)

{"conformer": "1", "shape": "C1-C2-C4-C5 59°; C6-C7-P8-C9 166°; C7-P8-C10-C11 50°", "energy_above_the_lowest_kcal_per_mol": 0.00}
{"conformer": "2", "shape": "C1-C2-C4-C5 66°; C6-C7-P8-C9 169°; C7-P8-C10-C11 49°", "energy_above_the_lowest_kcal_per_mol": 1.31}
{"conformer": "3", "shape": "C1-C2-C4-C5 -57°; C6-C7-P8-C9 166°; C7-P8-C10-C11 50°", "energy_above_the_lowest_kcal_per_mol": 1.32}
{"conformer": "4", "shape": "C1-C2-C4-C5 -54°; C6-C7-P8-C9 167°; C7-P8-C10-C11 49°", "energy_above_the_lowest_kcal_per_mol": 1.34}
{"conformer": "5", "shape": "C1-C2-C4-C5 -178°; C6-C7-P8-C9 167°; C7-P8-C10-C11 168°", "energy_above_the_lowest_kcal_per_mol": 1.88}